# Dissociation curves (calculated, isolated molecules, molecules kept rigid in the shapes that they have in contact, zero with the same shapes far apart, from a machine-learned potential, ±0.1 kcal/mol)

## CC[C@@H](F)Br and acetonitrile (CC#N), Br···C

distance (Å),interaction energy (kcal/mol)
3.27,-3.1
3.47,-4.9
3.67,-5.3
3.87,-5.0
4.07,-4.5
4.37,-3.7
4.67,-2.9
5.17,-2.0
5.67,-1.3
6.67,-0.7
7.67,-0.4
9.67,-0.2

## C=CCC(O)O and toluene (Cc1ccccc1), H···C

distance (Å),interaction energy (kcal/mol)
2.09,-3.2
2.29,-5.7
2.49,-6.3
2.69,-5.9
2.89,-5.2
3.19,-4.1
3.49,-3.1
3.99,-1.9
4.49,-1.2
5.49,-0.5
6.49,-0.2
8.49,-0.1

## C/N=C/CCCl and toluene (Cc1ccccc1), Cl···C

distance (Å),interaction energy (kcal/mol)
3.42,-2.9
3.62,-5.2
3.82,-5.7
4.02,-5.4
4.22,-4.7
4.52,-3.7
4.82,-2.8
5.32,-1.8
5.82,-1.1
6.82,-0.5
7.82,-0.3
9.82,-0.1

## OC1CC1 and hydrogen bromide (Br), O···Br

distance (Å),interaction energy (kcal/mol)
2.90,-2.3
3.10,-5.1
3.30,-5.8
3.50,-5.4
3.70,-4.7
4.00,-3.6
4.30,-2.6
4.80,-1.6
5.30,-1.0
6.30,-0.4
7.30,-0.2
9.30,-0.1

## C#CC[C@@H](C)Br and dimethyl sulfide (CSC), Br···S

distance (Å),interaction energy (kcal/mol)
3.88,-2.6
4.08,-3.9
4.28,-4.2
4.48,-4.0
4.68,-3.6
4.98,-2.8
5.28,-2.1
5.78,-1.3
6.28,-0.8
7.28,-0.3
8.28,-0.2
10.28,-0.1

## CC(C)/C=N/O and acetamide (CC(N)=O), H···O

distance (Å),interaction energy (kcal/mol)
1.41,-3.0
1.61,-8.9
1.81,-10.1
2.01,-9.5
2.21,-8.1
2.51,-6.0
2.81,-4.2
3.31,-2.3
3.81,-1.3
4.81,-0.5
5.81,-0.2
7.81,-0.1